Calculated bond dissociation enthalpy by substituent (gas phase, 298.15 K, machine-learned potential, ±2 kJ/mol):

substituent,molecule,product,bond dissociation enthalpy (kJ/mol)
isopropyl,CC(C)CNC(=O)OCCc1ccccc1,CC(C)CNC(=O)O[CH]Cc1ccccc1 + [H],410
vinyl,C=CCNC(=O)OCCc1ccccc1,C=CCNC(=O)O[CH]Cc1ccccc1 + [H],412
methyl,CCNC(=O)OCCc1ccccc1,CCNC(=O)O[CH]Cc1ccccc1 + [H],412
ethyl,CCCNC(=O)OCCc1ccccc1,CCCNC(=O)O[CH]Cc1ccccc1 + [H],413
ethynyl,C#CCNC(=O)OCCc1ccccc1,C#CCNC(=O)O[CH]Cc1ccccc1 + [H],413
formyl,O=CCNC(=O)OCCc1ccccc1,O=CCNC(=O)O[CH]Cc1ccccc1 + [H],414
chloro,O=C(NCCl)OCCc1ccccc1,O=C(NCCl)O[CH]Cc1ccccc1 + [H],414
methylthio,CSCNC(=O)OCCc1ccccc1,CSCNC(=O)O[CH]Cc1ccccc1 + [H],414
amino,NCNC(=O)OCCc1ccccc1,NCNC(=O)O[CH]Cc1ccccc1 + [H],414
methoxy,COCNC(=O)OCCc1ccccc1,COCNC(=O)O[CH]Cc1ccccc1 + [H],414
dimethylamino,CN(C)CNC(=O)OCCc1ccccc1,CN(C)CNC(=O)O[CH]Cc1ccccc1 + [H],414
tert-butyl,CC(C)(C)CNC(=O)OCCc1ccccc1,CC(C)(C)CNC(=O)O[CH]Cc1ccccc1 + [H],414
methylsulfonyl,CS(=O)(=O)CNC(=O)OCCc1ccccc1,CS(=O)(=O)CNC(=O)O[CH]Cc1ccccc1 + [H],415
carbamoyl,NC(=O)CNC(=O)OCCc1ccccc1,NC(=O)CNC(=O)O[CH]Cc1ccccc1 + [H],415
trifluoromethyl,O=C(NCC(F)(F)F)OCCc1ccccc1,O=C(NCC(F)(F)F)O[CH]Cc1ccccc1 + [H],416
carboxy,O=C(O)CNC(=O)OCCc1ccccc1,O=C(O)CNC(=O)O[CH]Cc1ccccc1 + [H],416
mercapto,O=C(NCS)OCCc1ccccc1,O=C(NCS)O[CH]Cc1ccccc1 + [H],416
hydroxymethyl,O=C(NCCO)OCCc1ccccc1,O=C(NCCO)O[CH]Cc1ccccc1 + [H],418
acetamido,CC(=O)NCNC(=O)OCCc1ccccc1,CC(=O)NCNC(=O)O[CH]Cc1ccccc1 + [H],418
cyano,N#CCNC(=O)OCCc1ccccc1,N#CCNC(=O)O[CH]Cc1ccccc1 + [H],419

substituent,molecule,product,bond dissociation enthalpy (kJ/mol)
dihydroxyboryl,OB(O)c1cccc(Br)c1,OB(O)c1c[c]cc(Br)c1 + [H],471
isopropyl,CC(C)c1cccc(Br)c1,CC(C)c1c[c]cc(Br)c1 + [H],471
methyl,Cc1cccc(Br)c1,Cc1c[c]cc(Br)c1 + [H],471
benzyl,Brc1cccc(Cc2ccccc2)c1,Brc1c[c]cc(Cc2ccccc2)c1 + [H],471
cyclopropyl,Brc1cccc(C2CC2)c1,Brc1c[c]cc(C2CC2)c1 + [H],471
vinyl,C=Cc1cccc(Br)c1,C=Cc1c[c]cc(Br)c1 + [H],472
H,Brc1ccccc1,Brc1c[c]ccc1 + [H],472
propargyl,C#CCc1cccc(Br)c1,C#CCc1c[c]cc(Br)c1 + [H],472
acetyl,CC(=O)c1cccc(Br)c1,CC(=O)c1c[c]cc(Br)c1 + [H],472
carboxymethyl,O=C(O)Cc1cccc(Br)c1,O=C(O)Cc1c[c]cc(Br)c1 + [H],472
carbamoyl,NC(=O)c1cccc(Br)c1,NC(=O)c1c[c]cc(Br)c1 + [H],473
methylsulfonyl,CS(=O)(=O)c1cccc(Br)c1,CS(=O)(=O)c1c[c]cc(Br)c1 + [H],474
cyano,N#Cc1cccc(Br)c1,N#Cc1c[c]cc(Br)c1 + [H],475

substituent,molecule,product,bond dissociation enthalpy (kJ/mol)
nitro,O=[N+]([O-])CCCCC1CC1,O=[N+]([O-])CCC[CH]C1CC1 + [H],402
acetyl,CC(=O)CCCCC1CC1,CC(=O)CCC[CH]C1CC1 + [H],402
methylsulfonyl,CS(=O)(=O)CCCCC1CC1,CS(=O)(=O)CCC[CH]C1CC1 + [H],403
ethyl,CCCCCCC1CC1,CCCCC[CH]C1CC1 + [H],404
mercapto,SCCCCC1CC1,SCCC[CH]C1CC1 + [H],405
ethynyl,C#CCCCCC1CC1,C#CCCC[CH]C1CC1 + [H],405
phenyl,c1ccc(CCCCC2CC2)cc1,[CH](CCCc1ccccc1)C1CC1 + [H],405
cyclopropyl,C(CCC1CC1)CC1CC1,[CH](CCCC1CC1)C1CC1 + [H],405
cyano,N#CCCCCC1CC1,N#CCCC[CH]C1CC1 + [H],405
methoxy,COCCCCC1CC1,COCCC[CH]C1CC1 + [H],406
carbamoyl,NC(=O)CCCCC1CC1,NC(=O)CCC[CH]C1CC1 + [H],406
hydroxymethyl,OCCCCCC1CC1,OCCCC[CH]C1CC1 + [H],406
acetoxy,CC(=O)OCCCCC1CC1,CC(=O)OCCC[CH]C1CC1 + [H],406
bromo,BrCCCCC1CC1,BrCCC[CH]C1CC1 + [H],406
hydroxy,OCCCCC1CC1,OCCC[CH]C1CC1 + [H],406
tert-butyl,CC(C)(C)CCCCC1CC1,CC(C)(C)CCC[CH]C1CC1 + [H],406
H,CCCCC1CC1,CCC[CH]C1CC1 + [H],406
isopropyl,CC(C)CCCCC1CC1,CC(C)CCC[CH]C1CC1 + [H],406
chloro,ClCCCCC1CC1,ClCCC[CH]C1CC1 + [H],407
carboxy,O=C(O)CCCCC1CC1,O=C(O)CCC[CH]C1CC1 + [H],407